Conformers (calculated, isolated molecules, atoms numbered as in the SMILES, hydrogens last, ±0.4 kJ/mol)

CC(=O)N[C@H]1CC[C@H](S(C)(=O)=O)CC1:

{"conformer": "1", "shape": "C1-C2-N4-C5 -179°; C2-N4-C5-C6 77°; C7-C8-S9-C10 62°; N4 on C5 equatorial; S9 on C8 equatorial", "energy_above_the_lowest_kj_per_mol": 0.0}
{"conformer": "2", "shape": "C1-C2-N4-C5 -177°; C2-N4-C5-C6 78°; C7-C8-S9-C10 -62°; N4 on C5 equatorial; S9 on C8 equatorial", "energy_above_the_lowest_kj_per_mol": 0.3}
{"conformer": "3", "shape": "C1-C2-N4-C5 -176°; C2-N4-C5-C6 79°; C7-C8-S9-C10 174°; N4 on C5 equatorial; S9 on C8 equatorial", "energy_above_the_lowest_kj_per_mol": 1.6}
{"conformer": "4", "shape": "C1-C2-N4-C5 177°; C2-N4-C5-C6 -62°; C7-C8-S9-C10 173°; N4 on C5 equatorial; S9 on C8 equatorial", "energy_above_the_lowest_kj_per_mol": 4.2}
{"conformer": "5", "shape": "C1-C2-N4-C5 175°; C2-N4-C5-C6 75°; C7-C8-S9-C10 64°; N4 on C5 axial; S9 on C8 axial", "energy_above_the_lowest_kj_per_mol": 9.4}

CCCOC(=N)C[SiH3]:

{"conformer": "1", "shape": "C1-C2-C3-O4 -64°; C2-C3-O4-C5 178°; C3-O4-C5-N6 1°; O4-C5-C7-Si8 77°", "energy_above_the_lowest_kj_per_mol": 0.0}
{"conformer": "2", "shape": "C1-C2-C3-O4 63°; C2-C3-O4-C5 -178°; C3-O4-C5-N6 0°; O4-C5-C7-Si8 79°", "energy_above_the_lowest_kj_per_mol": 0.7}
{"conformer": "3", "shape": "C1-C2-C3-O4 179°; C2-C3-O4-C5 -180°; C3-O4-C5-N6 -1°; O4-C5-C7-Si8 80°", "energy_above_the_lowest_kj_per_mol": 1.2}
{"conformer": "4", "shape": "C1-C2-C3-O4 60°; C2-C3-O4-C5 83°; C3-O4-C5-N6 1°; O4-C5-C7-Si8 82°", "energy_above_the_lowest_kj_per_mol": 1.6}
{"conformer": "5", "shape": "C1-C2-C3-O4 179°; C2-C3-O4-C5 83°; C3-O4-C5-N6 2°; O4-C5-C7-Si8 82°", "energy_above_the_lowest_kj_per_mol": 1.9}

O[C@@H](Cl)CC1CCC1:

{"conformer": "1", "shape": "H9-O1-C2-Cl3 60°; O1-C2-C4-C5 174°; C2-C4-C5-C6 -64°", "energy_above_the_lowest_kj_per_mol": 0.0}
{"conformer": "2", "shape": "H9-O1-C2-Cl3 61°; O1-C2-C4-C5 65°; C2-C4-C5-C6 -75°", "energy_above_the_lowest_kj_per_mol": 2.1}
{"conformer": "3", "shape": "H9-O1-C2-Cl3 59°; O1-C2-C4-C5 174°; C2-C4-C5-C6 -173°", "energy_above_the_lowest_kj_per_mol": 2.7}
{"conformer": "4", "shape": "H9-O1-C2-Cl3 59°; O1-C2-C4-C5 -57°; C2-C4-C5-C6 -81°", "energy_above_the_lowest_kj_per_mol": 3.5}
{"conformer": "5", "shape": "H9-O1-C2-Cl3 60°; O1-C2-C4-C5 77°; C2-C4-C5-C6 61°", "energy_above_the_lowest_kj_per_mol": 10.1}